Reaction thermochemistry (calculated, isolated molecules, 298.15 K, machine-learned potential, ±3 kJ/mol)

{"reaction": "C=CC(OC=CCN)S(C)(=O)=O + [H][H] → C=CC(OCCCN)S(C)(=O)=O", "heat_of_reaction_kj_per_mol": -118}
{"reaction": "C=CC(OC=CCN)S(C)(=O)=O + Br → C=CC(OCC(Br)CN)S(C)(=O)=O", "heat_of_reaction_kj_per_mol": -70}